Weakest bonds (computed, isolated molecules, 298.15 K, machine-learned potential, ±0.5 kcal/mol):

| molecule | weakest bond | bond dissociation enthalpy (kcal/mol) |
| --- | --- | --- |
| CC(OO)c1ccco1 | O-O | 46.2 |
| CC(=O)CO[N+](=O)[O-] | N-O | 39.5 |
| C=CC1CN1[N+](=O)[O-] | N-N | 41.6 |
| NC(=O)C1CCCC(OO)C1 | O-O | 45.2 |
| O=C1CC(C(F)(F)F)CCN1[N+](=O)[O-] | N-N | 44.3 |
| CC(=O)OCc1cccc(C(=O)OO)c1 | O-O | 45.4 |
| O=CC=COO | O-O | 23.7 |
| CC(=O)OC1CCN([N+](=O)[O-])C1 | N-N | 46.5 |
| CC(=O)C=CCOO | O-O | 43.8 |
| OOCC1CO1 | O-O | 46.4 |